# Bonds broken and formed (calculated, isolated molecules, 298.15 K, bond dissociation enthalpies in kcal/mol, machine-learned potential, ±0.5 kcal/mol)

SCc1ccncc1 + Cl (hydrogen chloride) → SCc1ccncc1Cl + [H][H] (hydrogen); broken C-H in SCc1ccncc1 113.6, Cl-H in Cl (hydrogen chloride) 103.0; formed C-Cl in SCc1ccncc1Cl 97.7, H-H in [H][H] (hydrogen) 104.1; ΔH 216.6 - 201.8 = 14.8 kcal/mol

C=CCCS(N)(=O)=O + Cl (hydrogen chloride) → C=CCCl + CS(N)(=O)=O; broken C-C in C=CCCS(N)(=O)=O 78.0, Cl-H in Cl (hydrogen chloride) 103.0; formed C-Cl in C=CCCl 69.4, C-H in CS(N)(=O)=O 104.5; ΔH 181.0 - 173.9 = 7.1 kcal/mol